Calculated conformers of C(=C\c1ccn[nH]1)/c1cnsn1 (isolated molecules, atoms numbered as in the SMILES, hydrogens last, ±0.004 eV):

conformer,shape,energy above the lowest (eV)
1,C1-C2-C3-C4 0°; C2-C1-C8-C9 180°,0.000
2,C1-C2-C3-C4 0°; C2-C1-C8-C9 0°,0.030